**Bond dissociation enthalpy by substituent, computed (gas phase, 298.15 K, machine-learned potential, ±0.5 kcal/mol)**

substituent: molecule, product, bond dissociation enthalpy (kcal/mol)
tert-butyl: CC(=O)Nc1ccc(C(C)(C)C)cc1, CC(=O)Nc1[c]cc(C(C)(C)C)cc1 + [H], 112.6
isopropenyl: C=C(C)c1ccc(NC(C)=O)cc1, C=C(C)c1c[c]c(NC(C)=O)cc1 + [H], 112.7
hydroxymethyl: CC(=O)Nc1ccc(CO)cc1, CC(=O)Nc1[c]cc(CO)cc1 + [H], 112.7
methoxy: COc1ccc(NC(C)=O)cc1, COc1c[c]c(NC(C)=O)cc1 + [H], 112.8
carboxy: CC(=O)Nc1ccc(C(=O)O)cc1, CC(=O)Nc1[c]cc(C(=O)O)cc1 + [H], 113.4

carboxy: CC(Cl)CC(=O)O, C[CH]Cl + [CH2]C(=O)O, 83.9
hydroxy: CC(Cl)CO, C[CH]Cl + [CH2]O, 86.4
H: CC(C)Cl, [CH3] + C[CH]Cl, 88.6
aminomethyl: CC(Cl)CCN, C[CH]Cl + [CH2]CN, 88.9
2-oxopropyl: CC(=O)CCC(C)Cl, [CH2]CC(C)=O + C[CH]Cl, 89.4